Calculated effects of one substituent (isolated molecules, 298.15 K, machine-learned potential, ±2 kJ/mol):

Bond dissociation enthalpy:

| substituent | molecule | product | bond dissociation enthalpy (kJ/mol) |
| --- | --- | --- | --- |
| ethynyl | C#CCNC(=O)C[N+](=O)[O-] | C#C[CH2] + [NH]C(=O)C[N+](=O)[O-] | 355.8 |
| methylthio | CSCNC(=O)C[N+](=O)[O-] | [CH2]SC + [NH]C(=O)C[N+](=O)[O-] | 384.4 |
| dimethylamino | CN(C)CNC(=O)C[N+](=O)[O-] | [CH2]N(C)C + [NH]C(=O)C[N+](=O)[O-] | 393.2 |
| acetyl | CC(=O)CNC(=O)C[N+](=O)[O-] | [CH2]C(C)=O + [NH]C(=O)C[N+](=O)[O-] | 393.3 |
| amino | NCNC(=O)C[N+](=O)[O-] | [CH2]N + [NH]C(=O)C[N+](=O)[O-] | 400.1 |
| acetamido | CC(=O)NCNC(=O)C[N+](=O)[O-] | [CH2]NC(C)=O + [NH]C(=O)C[N+](=O)[O-] | 402.3 |
| chloro | O=C(C[N+](=O)[O-])NCCl | [NH]C(=O)C[N+](=O)[O-] + [CH2]Cl | 405.7 |
| bromo | O=C(C[N+](=O)[O-])NCBr | [NH]C(=O)C[N+](=O)[O-] + [CH2]Br | 410.3 |
| trifluoromethyl | O=C(C[N+](=O)[O-])NCC(F)(F)F | [NH]C(=O)C[N+](=O)[O-] + [CH2]C(F)(F)F | 415.5 |
| hydroxy | O=C(C[N+](=O)[O-])NCO | [NH]C(=O)C[N+](=O)[O-] + [CH2]O | 421.2 |
| acetoxy | CC(=O)OCNC(=O)C[N+](=O)[O-] | [CH2]OC(C)=O + [NH]C(=O)C[N+](=O)[O-] | 423.3 |
| benzyl | O=C(C[N+](=O)[O-])NCCc1ccccc1 | [NH]C(=O)C[N+](=O)[O-] + [CH2]Cc1ccccc1 | 425.4 |

| substituent | molecule | product | bond dissociation enthalpy (kJ/mol) |
| --- | --- | --- | --- |
| dimethylamino | CN(C)c1ccnc(N)c1 | CN(C)c1[c]cnc(N)c1 + [H] | 473.3 |
| tert-butyl | CC(C)(C)c1ccnc(N)c1 | CC(C)(C)c1[c]cnc(N)c1 + [H] | 474.3 |
| vinyl | C=Cc1ccnc(N)c1 | C=Cc1[c]cnc(N)c1 + [H] | 477.3 |
| ethyl | CCc1ccnc(N)c1 | CCc1[c]cnc(N)c1 + [H] | 478.5 |
| aminomethyl | NCc1ccnc(N)c1 | NCc1[c]cnc(N)c1 + [H] | 478.5 |
| hydroxy | Nc1cc(O)ccn1 | Nc1cc(O)[c]cn1 + [H] | 481.8 |
| formyl | Nc1cc(C=O)ccn1 | Nc1cc(C=O)[c]cn1 + [H] | 482.3 |
| acetoxy | CC(=O)Oc1ccnc(N)c1 | CC(=O)Oc1[c]cnc(N)c1 + [H] | 482.8 |
| methoxycarbonyl | COC(=O)c1ccnc(N)c1 | COC(=O)c1[c]cnc(N)c1 + [H] | 483.8 |
| trifluoromethyl | Nc1cc(C(F)(F)F)ccn1 | Nc1cc(C(F)(F)F)[c]cn1 + [H] | 485.4 |
| methylsulfonyl | CS(=O)(=O)c1ccnc(N)c1 | CS(=O)(=O)c1[c]cnc(N)c1 + [H] | 486.0 |
| cyano | N#Cc1ccnc(N)c1 | N#Cc1[c]cnc(N)c1 + [H] | 487.2 |

Hydration of the carbonyl group with O:

| substituent | molecule | product | reaction enthalpy (kJ/mol) |
| --- | --- | --- | --- |
| methoxycarbonyl | COC(=O)CC(=O)CS(C)(=O)=O | COC(=O)CC(O)(O)CS(C)(=O)=O | -49.3 |
| amino | CS(=O)(=O)CC(=O)CN | CS(=O)(=O)CC(O)(O)CN | -48.1 |
| dimethylamino | CN(C)CC(=O)CS(C)(=O)=O | CN(C)CC(O)(O)CS(C)(=O)=O | -44.6 |
| acetoxy | CC(=O)OCC(=O)CS(C)(=O)=O | CC(=O)OCC(O)(O)CS(C)(=O)=O | -44.3 |
| methoxy | COCC(=O)CS(C)(=O)=O | COCC(O)(O)CS(C)(=O)=O | -43.8 |
| ethynyl | C#CCC(=O)CS(C)(=O)=O | C#CCC(O)(O)CS(C)(=O)=O | -42.5 |
| vinyl | C=CCC(=O)CS(C)(=O)=O | C=CCC(O)(O)CS(C)(=O)=O | -40.6 |
| methylsulfonyl | CS(=O)(=O)CC(=O)CS(C)(=O)=O | CS(=O)(=O)CC(O)(O)CS(C)(=O)=O | -39.6 |
| trifluoromethyl | CS(=O)(=O)CC(=O)CC(F)(F)F | CS(=O)(=O)CC(O)(O)CC(F)(F)F | -37.0 |
| ethyl | CCCC(=O)CS(C)(=O)=O | CCCC(O)(O)CS(C)(=O)=O | -33.6 |
| cyclopropyl | CS(=O)(=O)CC(=O)CC1CC1 | CS(=O)(=O)CC(O)(O)CC1CC1 | -33.3 |
| tert-butyl | CC(C)(C)CC(=O)CS(C)(=O)=O | CC(C)(C)CC(O)(O)CS(C)(=O)=O | -24.1 |